## Calculated vibrations of O/N=C/n1cc(C#C[C@H]2c3c[nH]nc3C[C@H]2S)nn1, C11H10N6OS (gas phase, harmonic)

Vibrational wavenumbers, cm⁻¹: 7, 24, 35, 73, 80, 86, 112, 159, 177, 213, 232, 265, 282, 315, 334, 364, 379, 386, 421, 443, 460, 475, 500, 528, 546, 646, 654, 658, 709, 716, 725, 752, 808, 820, 833, 864, 883, 936, 938, 960, 980, 1014, 1022, 1038, 1045, 1056, 1065, 1136, 1158, 1172, 1195, 1222, 1240, 1260, 1270, 1280, 1287, 1315, 1328, 1342, 1362, 1439, 1442, 1476, 1488, 1516, 1518, 1591, 1625, 1712, 2310, 2689, 3052, 3066, 3081, 3129, 3203, 3269, 3306, 3686, 3844
Zero-point energy: 5.705 eV
Entropy at 298.15 K (vibrations below 60 cm^-1 counted as 60): 556.8 J/(mol K)
Rotational constants (GHz): 0.619, 0.138, 0.120